# Acidities, computed (isolated molecules, 298.15 K, machine-learned potential, ±2 kJ/mol)

## Cc1ccc(-c2ncccc2C(=O)O)cc1

| ion formed | atom | deprotonation enthalpy (kJ/mol) |
| --- | --- | --- |
| Cc1ccc(-c2ncccc2C(=O)[O-])cc1 | O | 1398.6 |

## C=CCC(O)(OC)c1ccco1

| ion formed | atom | deprotonation enthalpy (kJ/mol) |
| --- | --- | --- |
| C=CCC([O-])(OC)c1ccco1 | O | 1488.1 |

## CNC1CCCCCC1

| ion formed | atom | deprotonation enthalpy (kJ/mol) |
| --- | --- | --- |
| C[N-]C1CCCCCC1 | N | 1628.0 |